Calculated bond dissociation enthalpy by substituent (isolated molecules, 298.15 K, machine-learned potential, ±2 kJ/mol)

substituent: molecule; product; bond dissociation enthalpy (kJ/mol)
benzyl: COCCc1cccc(Cc2ccccc2)c1; COC[CH]c1cccc(Cc2ccccc2)c1 + [H]; 372.7
acetoxy: COCCc1cccc(OC(C)=O)c1; COC[CH]c1cccc(OC(C)=O)c1 + [H]; 374.3
trifluoromethyl: COCCc1cccc(C(F)(F)F)c1; COC[CH]c1cccc(C(F)(F)F)c1 + [H]; 374.4
cyclopropyl: COCCc1cccc(C2CC2)c1; COC[CH]c1cccc(C2CC2)c1 + [H]; 375.5
nitro: COCCc1cccc([N+](=O)[O-])c1; COC[CH]c1cccc([N+](=O)[O-])c1 + [H]; 378.1